Computed conformers (isolated molecules, atoms numbered as in the SMILES, hydrogens last, ±0.004 eV)

O=C(O)C/N=C/c1ccco1

{"conformer": "1", "shape": "O1-C2-O3-H12 -179°; O1-C2-C4-N5 168°; C2-C4-N5-C6 -140°; N5-C6-C7-C8 2°; hydrogen bond O3-H···N5 1.96 Å", "relative_energy_ev": 0.000}
{"conformer": "2", "shape": "O1-C2-O3-H12 -179°; O1-C2-C4-N5 168°; C2-C4-N5-C6 -140°; N5-C6-C7-C8 -180°; hydrogen bond O3-H···N5 1.95 Å", "relative_energy_ev": 0.001}
{"conformer": "3", "shape": "O1-C2-O3-H12 180°; O1-C2-C4-N5 -180°; C2-C4-N5-C6 -179°; N5-C6-C7-C8 0°; hydrogen bond O3-H···N5 1.93 Å", "relative_energy_ev": 0.023}
{"conformer": "4", "shape": "O1-C2-O3-H12 1°; O1-C2-C4-N5 23°; C2-C4-N5-C6 -108°; N5-C6-C7-C8 -2°", "relative_energy_ev": 0.063}
{"conformer": "5", "shape": "O1-C2-O3-H12 1°; O1-C2-C4-N5 -137°; C2-C4-N5-C6 -117°; N5-C6-C7-C8 0°", "relative_energy_ev": 0.075}

O=C(O)C/N=C\c1ccco1

{"conformer": "1", "shape": "O1-C2-O3-H12 -180°; O1-C2-C4-N5 180°; C2-C4-N5-C6 180°; N5-C6-C7-C8 0°; hydrogen bond O3-H···N5 1.92 Å", "relative_energy_ev": 0.000}
{"conformer": "2", "shape": "O1-C2-O3-H12 -180°; O1-C2-C4-N5 180°; C2-C4-N5-C6 180°; N5-C6-C7-C8 -179°; hydrogen bond O3-H···N5 1.91 Å", "relative_energy_ev": 0.018}
{"conformer": "3", "shape": "O1-C2-O3-H12 0°; O1-C2-C4-N5 5°; C2-C4-N5-C6 -71°; N5-C6-C7-C8 177°", "relative_energy_ev": 0.121}

C1=C(c2cccs2)[C@H]([C@H]2CO2)CC1

{"conformer": "1", "shape": "C1-C2-C3-C4 169°; C2-C8-C9-C10 103°", "relative_energy_ev": 0.000}
{"conformer": "2", "shape": "C1-C2-C3-C4 173°; C2-C8-C9-C10 -157°", "relative_energy_ev": 0.026}
{"conformer": "3", "shape": "C1-C2-C3-C4 158°; C2-C8-C9-C10 111°", "relative_energy_ev": 0.032}
{"conformer": "4", "shape": "C1-C2-C3-C4 -19°; C2-C8-C9-C10 -155°", "relative_energy_ev": 0.057}
{"conformer": "5", "shape": "C1-C2-C3-C4 -18°; C2-C8-C9-C10 -29°", "relative_energy_ev": 0.087}

COc1nc(S)no1

{"conformer": "1", "shape": "C1-O2-C3-N4 0°; N4-C5-S6-H12 -180°", "relative_energy_ev": 0.000}
{"conformer": "2", "shape": "C1-O2-C3-N4 0°; N4-C5-S6-H12 0°", "relative_energy_ev": 0.030}
{"conformer": "3", "shape": "C1-O2-C3-N4 180°; N4-C5-S6-H12 -179°", "relative_energy_ev": 0.100}
{"conformer": "4", "shape": "C1-O2-C3-N4 180°; N4-C5-S6-H12 2°", "relative_energy_ev": 0.118}

c1ccc(S[C@H]2CCCN[C@]34CCCS[C@H]3CN[C@H]24)nc1

{"conformer": "1", "shape": "C3-C4-S5-C6 -53°; C4-S5-C6-C7 158°; N10 on C11 axial; C19 on C11 equatorial; C17 on C16 axial", "relative_energy_ev": 0.000}
{"conformer": "2", "shape": "C3-C4-S5-C6 -173°; C4-S5-C6-C7 78°", "relative_energy_ev": 0.055}
{"conformer": "3", "shape": "C3-C4-S5-C6 -174°; C4-S5-C6-C7 80°; N10 on C11 axial; C19 on C11 equatorial; C17 on C16 axial", "relative_energy_ev": 0.116}
{"conformer": "4", "shape": "C3-C4-S5-C6 177°; C4-S5-C6-C7 165°", "relative_energy_ev": 0.127}
{"conformer": "5", "shape": "C3-C4-S5-C6 -175°; C4-S5-C6-C7 73°; N10 on C11 axial; C19 on C11 equatorial; C17 on C16 axial", "relative_energy_ev": 0.135}

c1ccc(S[C@H]2CCCN[C@]34CCCS[C@H]3CN[C@@H]24)nc1

{"conformer": "1", "shape": "C3-C4-S5-C6 177°; C4-S5-C6-C7 88°; N10 on C11 axial; C19 on C11 equatorial; C17 on C16 axial", "relative_energy_ev": 0.000}
{"conformer": "2", "shape": "C3-C4-S5-C6 23°; C4-S5-C6-C7 134°; N10 on C11 axial; C19 on C11 equatorial; C17 on C16 axial", "relative_energy_ev": 0.060}
{"conformer": "3", "shape": "C3-C4-S5-C6 -58°; C4-S5-C6-C7 148°; N10 on C11 axial; C19 on C11 equatorial; C17 on C16 axial", "relative_energy_ev": 0.124}
{"conformer": "4", "shape": "C3-C4-S5-C6 -64°; C4-S5-C6-C7 144°; N10 on C11 axial; C19 on C11 equatorial; C17 on C16 axial", "relative_energy_ev": 0.125}
{"conformer": "5", "shape": "C3-C4-S5-C6 -177°; C4-S5-C6-C7 144°", "relative_energy_ev": 0.165}